## Computed tautomers (isolated molecules, 298.15 K, ±0.5 kcal/mol)

tautomer A	tautomer B	ΔH (A to B) (kcal/mol)	ΔG (A to B) (kcal/mol)
NCc1ccc2nc(F)[nH]c2c1	NCc1ccc2[nH]c(F)nc2c1	0.3	0.4